## Conformers, computed (isolated molecules, atoms numbered as in the SMILES, hydrogens last, ±0.4 kJ/mol)

### CC(C)c1cnc(O[C@H](N)[C@H]2c3nn[nH]c3NC[C@H]2C#N)cc1N

| conformer | shape | ΔE (kJ/mol) |
| --- | --- | --- |
| 1 | C1-C2-C4-C5 -104°; N6-C7-O8-C9 1°; C7-O8-C9-N10 -71°; O8-C9-N10-H34 -52°; O8-C9-C11-C12 76° | 0.00 |
| 2 | C1-C2-C4-C5 -25°; N6-C7-O8-C9 -3°; C7-O8-C9-N10 -71°; O8-C9-N10-H34 -52°; O8-C9-C11-C12 -75° | 4.42 |
| 3 | C1-C2-C4-C5 -118°; N6-C7-O8-C9 4°; C7-O8-C9-N10 -75°; O8-C9-N10-H34 77°; O8-C9-C11-C12 -172°; hydrogen bond N10-H···N13 2.22 Å | 9.88 |
| 4 | C1-C2-C4-C5 24°; N6-C7-O8-C9 8°; C7-O8-C9-N10 -77°; O8-C9-N10-H34 -54°; O8-C9-C11-C12 -160° | 15.05 |
| 5 | C1-C2-C4-C5 105°; N6-C7-O8-C9 -3°; C7-O8-C9-N10 -158°; O8-C9-N10-H34 163°; O8-C9-C11-C12 96°; hydrogen bond N10-H···N13 2.27 Å | 20.45 |

### CC(C)c1cnc(O[C@H](N)[C@H]2c3nn[nH]c3NC[C@@H]2C#N)cc1N

| conformer | shape | ΔE (kJ/mol) |
| --- | --- | --- |
| 1 | C1-C2-C4-C5 106°; N6-C7-O8-C9 8°; C7-O8-C9-N10 -75°; O8-C9-N10-H34 65°; O8-C9-C11-C12 -68° | 0.00 |
| 2 | C1-C2-C4-C5 19°; N6-C7-O8-C9 5°; C7-O8-C9-N10 -73°; O8-C9-N10-H34 -56°; O8-C9-C11-C12 -70° | 0.16 |
| 3 | C1-C2-C4-C5 100°; N6-C7-O8-C9 0°; C7-O8-C9-N10 -161°; O8-C9-N10-H34 -53°; O8-C9-C11-C12 76° | 3.17 |
| 4 | C1-C2-C4-C5 -117°; N6-C7-O8-C9 2°; C7-O8-C9-N10 -161°; O8-C9-N10-H34 67°; O8-C9-C11-C12 77° | 8.17 |
| 5 | C1-C2-C4-C5 -117°; N6-C7-O8-C9 7°; C7-O8-C9-N10 -163°; O8-C9-N10-H34 62°; O8-C9-C11-C12 69° | 9.87 |

### CC(C)c1cnc(O[C@H](N)[C@@H]2c3nn[nH]c3NC[C@@H]2C#N)cc1N

| conformer | shape | ΔE (kJ/mol) |
| --- | --- | --- |
| 1 | C1-C2-C4-C5 -101°; N6-C7-O8-C9 -4°; C7-O8-C9-N10 -69°; O8-C9-N10-H34 -42°; O8-C9-C11-C12 -155° | 0.00 |
| 2 | C1-C2-C4-C5 24°; N6-C7-O8-C9 -177°; C7-O8-C9-N10 -79°; O8-C9-N10-H34 55°; O8-C9-C11-C12 59° | 3.87 |
| 3 | C1-C2-C4-C5 -101°; N6-C7-O8-C9 -3°; C7-O8-C9-N10 -71°; O8-C9-N10-H34 72°; O8-C9-C11-C12 179° | 6.33 |
| 4 | C1-C2-C4-C5 25°; N6-C7-O8-C9 11°; C7-O8-C9-N10 -77°; O8-C9-N10-H34 63°; O8-C9-C11-C12 -70° | 6.61 |
| 5 | C1-C2-C4-C5 -23°; N6-C7-O8-C9 -14°; C7-O8-C9-N10 -130°; O8-C9-N10-H34 62°; O8-C9-C11-C12 63°; hydrogen bond N10-H···N13 2.20 Å | 7.20 |